## Computed bond dissociation enthalpies (gas phase, 298.15 K, ±2 kJ/mol)

### C=CC=CC(=O)CC

bond,radicals formed,bond dissociation enthalpy (kJ/mol)
C-C,[CH]=C (vinyl radical) + [CH]=CC(=O)CC,486
C-C,[CH]=CC=C + CC[C]=O,407
C-C,C=CC=C[C]=O + [CH2]C (ethyl radical),348
C-C,[CH2]C(=O)C=CC=C + [CH3] (methyl radical),352
C-H,[CH]=CC=CC(=O)CC + [H] (hydrogen atom),468
C-H,C=[C]C=CC(=O)CC + [H] (hydrogen atom),408
C-H,C=C[C]=CC(=O)CC + [H] (hydrogen atom),424
C-H,C=CC=[C]C(=O)CC + [H] (hydrogen atom),466
C-H,C=CC=CC(=O)[CH]C + [H] (hydrogen atom),379
C-H,[CH2]CC(=O)C=CC=C + [H] (hydrogen atom),425

### C=CC=CC(=O)CC=C

bond,radicals formed,bond dissociation enthalpy (kJ/mol)
C-C,[CH]=C (vinyl radical) + [CH]=CC(=O)CC=C,486
C-C,[CH]=CC=C + C=CC[C]=O,406
C-C,C=CC=C[C]=O + [CH2]C=C (allyl radical),285
C-C,[CH2]C(=O)C=CC=C + [CH]=C (vinyl radical),392
C-H,[CH]=CC=CC(=O)CC=C + [H] (hydrogen atom),468
C-H,C=[C]C=CC(=O)CC=C + [H] (hydrogen atom),409
C-H,C=C[C]=CC(=O)CC=C + [H] (hydrogen atom),422
C-H,C=CC=[C]C(=O)CC=C + [H] (hydrogen atom),464
C-H,C=C[CH]C(=O)C=CC=C + [H] (hydrogen atom),338
C-H,C=[C]CC(=O)C=CC=C + [H] (hydrogen atom),451
C-H,[CH]=CCC(=O)C=CC=C + [H] (hydrogen atom),464

### C=CCC(=O)C=CCC

bond,radicals formed,bond dissociation enthalpy (kJ/mol)
C-C,[CH]=C (vinyl radical) + [CH2]C(=O)C=CCC,393
C-C,[CH2]C=C (allyl radical) + CCC=C[C]=O,283
C-C,C=CC[C]=O + [CH]=CCC,405
C-C,[CH]=CC(=O)CC=C + [CH2]C (ethyl radical),421
C-C,[CH2]C=CC(=O)CC=C + [CH3] (methyl radical),302
C-H,[CH]=CCC(=O)C=CCC + [H] (hydrogen atom),464
C-H,C=[C]CC(=O)C=CCC + [H] (hydrogen atom),451
C-H,C=C[CH]C(=O)C=CCC + [H] (hydrogen atom),335
C-H,C=CCC(=O)[C]=CCC + [H] (hydrogen atom),458
C-H,C=CCC(=O)C=[C]CC + [H] (hydrogen atom),447
C-H,C=CCC(=O)C=C[CH]C + [H] (hydrogen atom),342
C-H,[CH2]CC=CC(=O)CC=C + [H] (hydrogen atom),426

### C=CCC(=O)C=CCN

bond,radicals formed,bond dissociation enthalpy (kJ/mol)
C-C,[CH]=C (vinyl radical) + [CH2]C(=O)C=CCN,393
C-C,[CH2]C=C (allyl radical) + NCC=C[C]=O,284
C-C,C=CC[C]=O + [CH]=CCN,404
C-C,[CH]=CC(=O)CC=C + [CH2]N,393
C-N,[CH2]C=CC(=O)CC=C + [NH2] (amino radical),285
C-H,[CH]=CCC(=O)C=CCN + [H] (hydrogen atom),465
C-H,C=[C]CC(=O)C=CCN + [H] (hydrogen atom),451
C-H,C=C[CH]C(=O)C=CCN + [H] (hydrogen atom),340
C-H,C=CCC(=O)[C]=CCN + [H] (hydrogen atom),457
C-H,C=CCC(=O)C=[C]CN + [H] (hydrogen atom),448
C-H,C=CCC(=O)C=C[CH]N + [H] (hydrogen atom),305
N-H,C=CCC(=O)C=CC[NH] + [H] (hydrogen atom),419

### C=CCC=CC(=O)CC

bond,radicals formed,bond dissociation enthalpy (kJ/mol)
C-C,[CH]=C (vinyl radical) + [CH2]C=CC(=O)CC,347
C-C,[CH2]C=C (allyl radical) + [CH]=CC(=O)CC,361
C-C,[CH]=CCC=C + CC[C]=O,404
C-C,C=CCC=C[C]=O + [CH2]C (ethyl radical),348
C-C,[CH2]C(=O)C=CCC=C + [CH3] (methyl radical),355
C-H,[CH]=CCC=CC(=O)CC + [H] (hydrogen atom),466
C-H,C=[C]CC=CC(=O)CC + [H] (hydrogen atom),453
C-H,C=C[CH]C=CC(=O)CC + [H] (hydrogen atom),318
C-H,C=CC[C]=CC(=O)CC + [H] (hydrogen atom),450
C-H,C=CCC=[C]C(=O)CC + [H] (hydrogen atom),459
C-H,C=CCC=CC(=O)[CH]C + [H] (hydrogen atom),379
C-H,[CH2]CC(=O)C=CCC=C + [H] (hydrogen atom),424

### CC(=O)C=CB(O)O

bond,radicals formed,bond dissociation enthalpy (kJ/mol)
C-C,[CH3] (methyl radical) + O=[C]C=CB(O)O,341
C-C,C[C]=O (acetyl radical) + [CH]=CB(O)O,401
C-B,[CH]=CC(C)=O + O[B]O,493
B-O,CC(=O)C=C[B]O + [OH] (hydroxyl radical),634
C-H,[CH2]C(=O)C=CB(O)O + [H] (hydrogen atom),401
C-H,CC(=O)[C]=CB(O)O + [H] (hydrogen atom),445
C-H,CC(=O)C=[C]B(O)O + [H] (hydrogen atom),439
O-H,CC(=O)C=CB([O])O + [H] (hydrogen atom),498

### CC(=O)C=CC(=O)O

bond,radicals formed,bond dissociation enthalpy (kJ/mol)
C-C,[CH3] (methyl radical) + O=[C]C=CC(=O)O,311
C-C,C[C]=O (acetyl radical) + [CH]=CC(=O)O,398
C-C,[CH]=CC(C)=O + O=[C]O,428
C-O,CC(=O)C=C[C]=O + [OH] (hydroxyl radical),457
C-H,[CH2]C(=O)C=CC(=O)O + [H] (hydrogen atom),399
C-H,CC(=O)[C]=CC(=O)O + [H] (hydrogen atom),458
C-H,CC(=O)C=[C]C(=O)O + [H] (hydrogen atom),469
O-H,CC(=O)C=CC([O])=O + [H] (hydrogen atom),461

### CC(=O)C=CC(C)=O

bond,radicals formed,bond dissociation enthalpy (kJ/mol)
C-C,[CH3] (methyl radical) + CC(=O)C=C[C]=O,359
C-C,C[C]=O (acetyl radical) + [CH]=CC(C)=O,395
C-H,[CH2]C(=O)C=CC(C)=O + [H] (hydrogen atom),402
C-H,CC(=O)[C]=CC(C)=O + [H] (hydrogen atom),450